Calculated enthalpies of isomers (gas phase, 298.15 K):

C11H8N6 (±1.1 kJ/mol)

{"isomer": "C(=C/c1[nH]nc2cnncc12)/c1cnccn1", "enthalpy_above_the_lowest_of_these_kj_per_mol": 0.0}
{"isomer": "C(=C\\c1[nH]nc2cnncc12)/c1cnccn1", "enthalpy_above_the_lowest_of_these_kj_per_mol": 12.0}

C12H15N3O6S (±4 kJ/mol)

{"isomer": "COc1ccncc1Oc1noc(O[C@H](C)CS(C)(=O)=O)n1", "enthalpy_above_the_lowest_of_these_kj_per_mol": 0.0}
{"isomer": "C[C@H](O)O[C@@H](c1ccc(CO)nc1)c1nonc1S(C)(=O)=O", "enthalpy_above_the_lowest_of_these_kj_per_mol": 69.1}

C13H16N6O3S (±1.4 kJ/mol)

{"isomer": "N[C@H](CSc1cnncn1)c1coc(C(=O)N[C@H]2CCCO2)n1", "enthalpy_above_the_lowest_of_these_kj_per_mol": 0.0}
{"isomer": "N[C@H](CSc1cnncn1)c1coc(C(=O)N[C@@H]2CCCO2)n1", "enthalpy_above_the_lowest_of_these_kj_per_mol": 1.1}